Bond strengths of CSCCC(C)Cc1ccccc1, calculated (isolated molecules, 298.15 K, ±0.6 kcal/mol)

bond	radicals formed	bond dissociation enthalpy (kcal/mol)
C-S	[CH3] + CC(CC[S])Cc1ccccc1	74.2
C-S	C[S] + [CH2]CC(C)Cc1ccccc1	73.6
C-C	[CH2]SC + [CH2]C(C)Cc1ccccc1	82.6
C-C	[CH2]CSC + C[CH]Cc1ccccc1	88.4
C-C	CSCC[CH]Cc1ccccc1 + [CH3]	88.2
C-C	C[CH]CCSC + [CH2]c1ccccc1	77.3
C-C	[CH2]C(C)CCSC + [c]1ccccc1	104.3
C-H	[CH2]SCCC(C)Cc1ccccc1 + [H]	94.2
C-H	CS[CH]CC(C)Cc1ccccc1 + [H]	92.3
C-H	CSC[CH]C(C)Cc1ccccc1 + [H]	96.9
C-H	CSCC[C](C)Cc1ccccc1 + [H]	97.0
C-H	[CH2]C(CCSC)Cc1ccccc1 + [H]	101.4
C-H	CSCCC(C)[CH]c1ccccc1 + [H]	88.1
C-H	CSCCC(C)Cc1[c]cccc1 + [H]	112.5
C-H	CSCCC(C)Cc1c[c]ccc1 + [H]	112.5
C-H	CSCCC(C)Cc1cc[c]cc1 + [H]	112.9